One bond to hydrogen stretched or pressed, computed positions (Å) and forces (eV/Å, ±0.009). Atoms in the order of the SMILES, hydrogens last

molecule,bond,relaxed length (Å),length (Å),"force on H, away from its neighbour (eV/Å)",energy above the relaxed shape (eV)
N[C@@H]1CS1,N1–H5,1.010,0.929,4.674,0.173
CC(=[N+]=[N-])c1ccc(N)cc1,N9–H17,1.006,1.308,-5.539,1.144
C=C[C@@H]1CC[C@H]1CF,C1–H9,1.081,1.188,-2.797,0.167
COP(=O)(OC)[C@@H]1CCCO1,C6–H17,1.089,1.416,-4.490,1.000
C=C[C@@H](NC(C)=O)S/C=C/[Si](C)(C)C,C1–H16,1.080,0.993,3.915,0.155
CSCOCOCc1ccc(C)cc1,C10–H25,1.082,1.191,-2.768,0.167
C=CC[C@@H](CC=O)CC1CC1,C1–H12,1.082,0.994,3.896,0.154

N[C@@H]1CS1

N1: at (-0.488, -1.291, 0.058); force (1.809, 2.128, -3.552)
C2: at (-0.435, 0.110, 0.245); force (0.014, -0.016, -0.100)
C3: at (0.489, 0.911, -0.565); force (-0.025, 0.034, -0.012)
S4: at (0.944, 0.922, 1.198); force (0.009, -0.007, 0.017)
H5: at (-0.831, -1.719, 0.808); force (-1.815, -2.168, 3.723)
H6: at (0.433, -1.667, -0.121); force (-0.002, 0.045, -0.085)
H7: at (-1.393, 0.549, 0.481); force (0.003, -0.005, -0.002)
H8: at (1.167, 0.368, -1.210); force (-0.003, -0.008, -0.001)
H9: at (0.145, 1.857, -0.959); force (0.011, -0.005, 0.014)

CC(=[N+]=[N-])c1ccc(N)cc1

C1: at (1.882, -1.056, 2.201); force (-0.012, -0.004, 0.019)
C2: at (0.449, -0.842, 1.818); force (0.006, -0.003, 0.021)
N3: at (-0.466, -1.194, 2.669); force (-0.022, -0.003, 0.025)
N4: at (-1.296, -1.493, 3.398); force (0.021, 0.005, -0.023)
C5: at (0.019, -0.269, 0.547); force (0.043, -0.001, -0.003)
C6: at (0.973, 0.142, -0.389); force (-0.045, -0.034, -0.020)
C7: at (0.594, 0.688, -1.608); force (0.066, 0.056, -0.063)
C8: at (-0.752, 0.844, -1.934); force (-0.343, 0.213, 0.100)
N9: at (-1.137, 1.333, -3.187); force (-4.665, 1.659, -0.233)
C10: at (-1.709, 0.435, -1.003); force (0.039, -0.059, 0.079)
C11: at (-1.332, -0.108, 0.213); force (-0.031, -0.014, -0.029)
H12: at (2.380, -1.715, 1.489); force (0.008, -0.004, 0.001)
H13: at (1.946, -1.511, 3.187); force (-0.002, 0.012, -0.023)
H14: at (2.428, -0.112, 2.226); force (0.000, -0.001, 0.002)
H15: at (2.026, 0.038, -0.170); force (0.010, 0.000, -0.002)
H16: at (1.355, 0.995, -2.315); force (-0.002, 0.003, 0.012)
H17: at (-2.318, 1.896, -3.197); force (5.101, -2.168, 0.168)
H18: at (-0.452, 1.930, -3.620); force (-0.172, 0.310, -0.010)
H19: at (-2.761, 0.542, -1.237); force (-0.001, 0.030, -0.013)
H20: at (-2.101, -0.412, 0.911); force (0.003, 0.003, -0.007)

C=C[C@@H]1CC[C@H]1CF

C1: at (-1.929, -1.858, -0.931); force (-1.175, -2.241, 0.427)
C2: at (-0.781, -1.574, -0.314); force (-0.079, -0.115, 0.007)
C3: at (-0.024, -0.307, -0.479); force (-0.008, -0.005, -0.035)
C4: at (1.503, -0.364, -0.736); force (-0.018, 0.000, 0.014)
C5: at (1.667, 0.869, 0.177); force (0.011, 0.016, -0.008)
C6: at (0.292, 0.529, 0.788); force (-0.017, 0.012, 0.019)
C7: at (-0.650, 1.636, 1.164); force (0.010, -0.020, -0.012)
F8: at (-0.820, 2.507, 0.092); force (0.001, 0.004, 0.000)
H9: at (-2.493, -2.888, -0.752); force (1.324, 2.427, -0.424)
H10: at (-2.381, -1.154, -1.618); force (-0.063, -0.071, -0.006)
H11: at (-0.352, -2.302, 0.369); force (0.012, -0.008, 0.013)
H12: at (-0.504, 0.334, -1.220); force (-0.001, 0.004, 0.005)
H13: at (1.840, -0.293, -1.767); force (0.005, 0.000, -0.015)
H14: at (1.933, -1.255, -0.278); force (0.003, -0.006, 0.001)
H15: at (2.525, 0.902, 0.844); force (0.000, 0.001, 0.001)
H16: at (1.613, 1.795, -0.394); force (0.000, -0.005, 0.000)
H17: at (0.408, -0.134, 1.649); force (-0.001, -0.004, 0.003)
H18: at (-1.635, 1.244, 1.421); force (-0.002, 0.000, -0.001)
H19: at (-0.265, 2.223, 1.998); force (0.000, 0.008, 0.011)

COP(=O)(OC)[C@@H]1CCCO1

C1: at (2.789, -0.183, 0.502); force (0.022, 0.012, 0.015)
O2: at (1.899, -0.626, -0.534); force (-0.075, -0.009, -0.014)
P3: at (0.503, 0.094, -0.722); force (0.176, 0.082, 0.176)
O4: at (0.525, 1.529, -0.429); force (-0.027, -0.023, -0.026)
O5: at (0.110, -0.320, -2.193); force (0.275, 0.103, -0.459)
C6: at (0.770, 0.332, -3.287); force (3.323, -1.414, 0.025)
C7: at (-0.693, -0.869, 0.234); force (-0.032, -0.015, 0.020)
C8: at (-2.072, -0.212, 0.289); force (0.002, -0.008, -0.004)
C9: at (-1.951, 0.674, 1.527); force (0.032, 0.017, 0.007)
C10: at (-1.097, -0.189, 2.439); force (0.005, 0.006, -0.011)
O11: at (-0.196, -0.900, 1.578); force (0.010, -0.003, -0.020)
H12: at (3.771, -0.569, 0.250); force (-0.015, 0.006, -0.002)
H13: at (2.460, -0.582, 1.458); force (-0.003, -0.003, -0.004)
H14: at (2.807, 0.904, 0.538); force (-0.002, -0.013, -0.004)
H15: at (0.758, 1.411, -3.144); force (0.302, -0.080, 0.054)
H16: at (0.220, 0.067, -4.183); force (0.263, -0.166, -0.018)
H17: at (2.105, -0.130, -3.384); force (-4.219, 1.516, 0.266)
H18: at (-0.726, -1.886, -0.158); force (0.004, -0.004, -0.001)
H19: at (-2.836, -0.977, 0.431); force (0.005, 0.006, -0.001)
H20: at (-2.303, 0.346, -0.615); force (-0.011, 0.007, -0.007)
H21: at (-1.422, 1.591, 1.273); force (-0.014, -0.016, 0.003)
H22: at (-2.914, 0.919, 1.970); force (-0.014, 0.002, -0.002)
H23: at (-1.703, -0.912, 2.989); force (-0.005, -0.004, 0.001)
H24: at (-0.498, 0.383, 3.144); force (-0.003, 0.002, 0.006)

C=C[C@@H](NC(C)=O)S/C=C/[Si](C)(C)C

C1: at (-0.432, -4.621, 2.197); force (1.301, 2.794, -2.174)
C2: at (-0.737, -3.355, 2.472); force (0.023, 0.038, -0.061)
C3: at (-0.272, -2.169, 1.684); force (0.001, 0.013, 0.017)
N4: at (0.446, -2.523, 0.493); force (0.002, -0.005, -0.026)
C5: at (1.565, -1.845, 0.098); force (0.000, 0.005, 0.025)
C6: at (2.084, -2.200, -1.271); force (0.012, 0.020, -0.014)
O7: at (2.115, -1.017, 0.802); force (-0.001, -0.002, -0.006)
S8: at (-1.746, -1.144, 1.317); force (0.003, -0.002, -0.001)
C9: at (-0.923, 0.268, 0.674); force (-0.038, 0.022, -0.030)
C10: at (-1.462, 1.105, -0.224); force (0.018, -0.022, 0.024)
Si11: at (-0.563, 2.626, -0.817); force (-0.010, -0.005, -0.003)
C12: at (1.073, 2.752, 0.069); force (0.001, 0.039, -0.002)
C13: at (-0.290, 2.478, -2.661); force (-0.002, 0.025, 0.007)
C14: at (-1.611, 4.135, -0.475); force (-0.026, 0.001, 0.004)
H15: at (0.205, -4.884, 1.364); force (0.006, 0.062, -0.023)
H16: at (-0.770, -5.359, 2.769); force (-1.340, -2.906, 2.256)
H17: at (-1.366, -3.119, 3.322); force (0.010, -0.009, -0.008)
H18: at (0.402, -1.556, 2.280); force (0.002, 0.007, 0.000)
H19: at (-0.048, -3.062, -0.198); force (0.001, 0.005, 0.009)
H20: at (3.135, -2.463, -1.187); force (-0.008, 0.004, 0.003)
H21: at (2.010, -1.317, -1.904); force (-0.002, -0.014, 0.009)
H22: at (1.540, -3.020, -1.736); force (-0.003, -0.009, -0.003)
H23: at (0.066, 0.432, 1.087); force (0.017, -0.003, 0.012)
H24: at (-2.448, 0.862, -0.614); force (-0.002, -0.001, -0.001)
H25: at (1.638, 3.608, -0.304); force (-0.008, -0.014, 0.004)
H26: at (0.933, 2.890, 1.142); force (-0.001, 0.003, 0.002)
H27: at (1.684, 1.860, -0.073); force (0.012, -0.026, -0.004)
H28: at (-1.236, 2.359, -3.191); force (-0.007, -0.003, -0.004)
H29: at (0.200, 3.370, -3.055); force (0.002, -0.004, -0.002)
H30: at (0.336, 1.618, -2.898); force (0.010, -0.012, 0.000)
H31: at (-1.123, 5.043, -0.834); force (-0.001, -0.006, -0.003)
H32: at (-2.581, 4.059, -0.970); force (0.027, 0.004, 0.011)
H33: at (-1.792, 4.251, 0.595); force (0.003, 0.001, -0.011)

CSCOCOCc1ccc(C)cc1

C1: at (-3.615, -3.749, 0.683); force (0.018, 0.014, -0.017)
S2: at (-2.110, -3.977, 1.648); force (-0.008, 0.000, -0.006)
C3: at (-1.832, -2.257, 2.108); force (-0.010, -0.002, -0.007)
O4: at (-1.569, -1.399, 1.018); force (-0.004, 0.000, 0.005)
C5: at (-0.290, -1.580, 0.461); force (-0.010, 0.039, -0.017)
O6: at (0.734, -1.220, 1.340); force (0.005, 0.012, 0.012)
C7: at (0.755, 0.175, 1.640); force (-0.016, 0.006, 0.006)
C8: at (1.085, 1.020, 0.439); force (0.009, -0.006, -0.025)
C9: at (0.236, 2.035, 0.018); force (-0.080, 0.105, -0.024)
C10: at (0.552, 2.810, -1.097); force (-1.590, 1.822, -0.704)
C11: at (1.715, 2.576, -1.821); force (-0.045, 0.121, -0.085)
C12: at (2.057, 3.392, -3.036); force (0.018, -0.021, -0.020)
C13: at (2.564, 1.548, -1.398); force (-0.037, -0.033, 0.060)
C14: at (2.256, 0.782, -0.284); force (0.042, -0.003, -0.031)
H15: at (-4.417, -3.364, 1.309); force (-0.003, 0.000, 0.008)
H16: at (-3.431, -3.071, -0.146); force (-0.006, -0.007, 0.017)
H17: at (-3.899, -4.723, 0.295); force (-0.006, -0.010, -0.002)
H18: at (-2.727, -1.866, 2.587); force (0.000, 0.004, 0.001)
H19: at (-1.004, -2.261, 2.817); force (0.008, 0.001, 0.008)
H20: at (-0.282, -0.963, -0.439); force (0.002, -0.012, 0.015)
H21: at (-0.121, -2.629, 0.223); force (0.011, -0.026, -0.008)
H22: at (-0.206, 0.484, 2.059); force (0.018, -0.005, -0.004)
H23: at (1.519, 0.281, 2.408); force (-0.005, -0.003, -0.007)
H24: at (-0.681, 2.223, 0.562); force (-0.005, -0.010, 0.002)
H25: at (-0.188, 3.677, -1.442); force (1.719, -2.016, 0.803)
H26: at (2.036, 2.776, -3.936); force (0.004, 0.005, 0.009)
H27: at (3.056, 3.818, -2.954); force (0.003, -0.004, 0.004)
H28: at (1.350, 4.208, -3.172); force (-0.013, 0.007, 0.008)
H29: at (3.474, 1.351, -1.950); force (-0.007, 0.010, 0.003)
H30: at (2.918, -0.016, 0.027); force (-0.010, 0.015, -0.001)

C=CC[C@@H](CC=O)CC1CC1

C1: at (-3.246, -1.952, -0.619); force (3.652, -0.174, -0.659)
C2: at (-2.499, -0.849, -0.645); force (0.095, 0.000, -0.013)
C3: at (-1.025, -0.820, -0.899); force (-0.005, 0.063, -0.014)
C4: at (-0.229, -0.224, 0.268); force (0.008, -0.039, 0.001)
C5: at (-0.348, -1.105, 1.503); force (0.011, 0.020, -0.020)
C6: at (0.060, -0.441, 2.787); force (-0.009, 0.002, 0.002)
O7: at (0.362, 0.723, 2.897); force (-0.002, -0.012, 0.001)
C8: at (1.241, -0.022, -0.105); force (-0.005, 0.009, 0.015)
C9: at (1.467, 1.062, -1.125); force (-0.007, 0.003, -0.008)
C10: at (2.732, 1.869, -1.065); force (-0.012, 0.005, -0.019)
C11: at (1.421, 2.490, -0.661); force (0.007, -0.005, 0.019)
H12: at (-4.224, -1.912, -0.444); force (-3.832, 0.162, 0.687)
H13: at (-2.813, -2.927, -0.798); force (0.079, 0.006, -0.010)
H14: at (-2.971, 0.112, -0.459); force (0.001, -0.018, -0.007)
H15: at (-0.667, -1.831, -1.110); force (0.003, -0.019, 0.001)
H16: at (-0.834, -0.219, -1.792); force (0.001, -0.012, 0.018)
H17: at (-0.648, 0.756, 0.511); force (-0.002, 0.014, -0.001)
H18: at (0.248, -2.019, 1.396); force (-0.005, -0.001, 0.002)
H19: at (-1.379, -1.448, 1.649); force (0.003, -0.006, 0.004)
H20: at (0.053, -1.097, 3.677); force (0.006, 0.006, 0.001)
H21: at (1.653, -0.971, -0.464); force (-0.002, -0.002, 0.002)
H22: at (1.796, 0.245, 0.797); force (0.003, -0.004, -0.007)
H23: at (1.082, 0.873, -2.119); force (0.003, -0.001, 0.002)
H24: at (3.433, 1.630, -0.280); force (0.015, -0.003, 0.011)
H25: at (3.178, 2.190, -1.993); force (0.001, 0.000, 0.004)
H26: at (1.250, 2.653, 0.394); force (0.000, -0.003, -0.007)
H27: at (0.991, 3.232, -1.316); force (-0.006, 0.007, -0.007)